# Calculated bond dissociation enthalpy by substituent (isolated molecules, 298.15 K, from a machine-learned potential, ±0.6 kcal/mol)

substituent: molecule, product, bond dissociation enthalpy (kcal/mol)
tert-butyl: CC(C)(C)CC(=O)c1cccc(C=O)c1, CC(C)(C)CC(=O)c1[c]ccc(C=O)c1 + [H], 111.7
mercapto: O=Cc1cccc(C(=O)CS)c1, O=Cc1cc[c]c(C(=O)CS)c1 + [H], 111.7
vinyl: C=CCC(=O)c1cccc(C=O)c1, C=CCC(=O)c1[c]ccc(C=O)c1 + [H], 112.0
methoxy: COCC(=O)c1cccc(C=O)c1, COCC(=O)c1[c]ccc(C=O)c1 + [H], 112.2
cyano: N#CCC(=O)c1cccc(C=O)c1, N#CCC(=O)c1[c]ccc(C=O)c1 + [H], 112.2
ethynyl: C#CCC(=O)c1cccc(C=O)c1, C#CCC(=O)c1[c]ccc(C=O)c1 + [H], 112.4
methylsulfonyl: CS(=O)(=O)CC(=O)c1cccc(C=O)c1, CS(=O)(=O)CC(=O)c1[c]ccc(C=O)c1 + [H], 112.4
carbamoyl: NC(=O)CC(=O)c1cccc(C=O)c1, NC(=O)CC(=O)c1[c]ccc(C=O)c1 + [H], 112.5

ethynyl: C#CC(CCC#N)(OC)OC, C#C[C](CCC#N)OC + C[O], 75.1
dihydroxyboryl: COC(CCC#N)(OC)B(O)O, C[O] + CO[C](CCC#N)B(O)O, 78.9
4-methylphenyl: COC(CCC#N)(OC)c1ccc(C)cc1, C[O] + CO[C](CCC#N)c1ccc(C)cc1, 81.5
methylthio: COC(CCC#N)(OC)SC, C[O] + CO[C](CCC#N)SC, 83.6
methylsulfinyl: COC(CCC#N)(OC)S(C)=O, C[O] + CO[C](CCC#N)S(C)=O, 87.1
H: COC(CCC#N)OC, C[O] + CO[CH]CCC#N, 88.3
chloro: COC(Cl)(CCC#N)OC, C[O] + CO[C](Cl)CCC#N, 89.7
trifluoromethoxy: COC(CCC#N)(OC)OC(F)(F)F, C[O] + CO[C](CCC#N)OC(F)(F)F, 90.7